**Vibrations (calculated, gas phase, harmonic)**

COC(=O)[C@H]1C(=O)N[C@@H]1OC, C6H9NO4:

Harmonic vibrations (cm^-1): 38, 71, 92, 101, 137, 151, 194, 205, 248, 284, 354, 415, 439, 489, 591, 610, 710, 762, 820, 922, 948, 977, 1025, 1031, 1098, 1146, 1168, 1181, 1186, 1188, 1207, 1227, 1257, 1297, 1364, 1394, 1416, 1480, 1485, 1498, 1504, 1507, 1516, 1789, 1872, 3008, 3068, 3070, 3072, 3150, 3154, 3156, 3187, 3621
Zero-point energy: 412 kJ/mol
Entropy at 298.15 K (vibrations below 60 cm^-1 counted as 60): 445.6 J/(mol K)
Rotational constants (GHz): 1.855, 0.709, 0.580

CC(=O)Nc1oc(C)cc1C(=O)O, C8H9NO4:

Harmonic vibrations (cm^-1): 25, 32, 74, 109, 110, 128, 158, 165, 236, 270, 322, 330, 372, 424, 536, 576, 584, 604, 628, 676, 703, 709, 719, 798, 828, 851, 931, 979, 1013, 1023, 1058, 1070, 1099, 1158, 1215, 1237, 1257, 1334, 1395, 1408, 1423, 1475, 1482, 1484, 1496, 1505, 1526, 1665, 1670, 1749, 1788, 3049, 3057, 3116, 3133, 3147, 3169, 3274, 3524, 3777
Zero-point energy: 441 kJ/mol
Entropy at 298.15 K (vibrations below 60 cm^-1 counted as 60): 475.6 J/(mol K)
Rotational constants (GHz): 0.934, 0.693, 0.400

COC(=O)[C@H](C)C[N+](=O)[O-], C5H9NO4:

Harmonic vibrations (cm^-1): 33, 41, 61, 124, 140, 155, 220, 228, 284, 316, 358, 438, 496, 645, 662, 746, 782, 869, 914, 931, 959, 1030, 1093, 1138, 1168, 1186, 1214, 1231, 1263, 1332, 1357, 1398, 1419, 1424, 1481, 1482, 1497, 1505, 1508, 1518, 1613, 1789, 3048, 3069, 3083, 3114, 3125, 3149, 3153, 3186, 3189
Zero-point energy: 396 kJ/mol
Entropy at 298.15 K (vibrations below 60 cm^-1 counted as 60): 435.9 J/(mol K)
Rotational constants (GHz): 3.379, 0.642, 0.617